Bonds broken and formed (computed, gas phase, 298.15 K, bond dissociation enthalpies in kJ/mol, ±2 kJ/mol)

CC(=O)OCC(=O)OO + C → COC(=O)COC(C)=O + O; broken O-O in CC(=O)OCC(=O)OO 193.4, C-H in C 438.0; formed O-C in COC(=O)COC(C)=O 375.3, O-H in O 496.4; ΔH 631.4 - 871.7 = -240.3 kJ/mol

CCC=CC(C)=O + ClCl → CCl + CCC=CC(=O)Cl; broken C-C in CCC=CC(C)=O 350.8, Cl-Cl in ClCl 242.0; formed C-Cl in CCl 349.7, C-Cl in CCC=CC(=O)Cl 349.7; ΔH 592.8 - 699.4 = -106.6 kJ/mol

CC(O)C(=O)OCCN + F → NCCOC(=O)C(O)F + C; broken C-C in CC(O)C(=O)OCCN 319.3, F-H in F 570.3; formed C-F in NCCOC(=O)C(O)F 429.1, C-H in C 438.0; ΔH 889.6 - 867.1 = 22.5 kJ/mol

CP(C)c1nc[nH]n1 + N → Nc1nc[nH]n1 + CPC; broken C-P in CP(C)c1nc[nH]n1 386.6, N-H in N 448.6; formed C-N in Nc1nc[nH]n1 476.2, P-H in CPC 335.3; ΔH 835.2 - 811.5 = 23.7 kJ/mol